Conformers (calculated, isolated molecules, atoms numbered as in the SMILES, hydrogens last, ±0.004 eV)

**CSc1ccc(CCOC(C)C)c(C#N)c1**

conformer,shape,energy above the lowest (eV)
1,C1-S2-C3-C4 178°; C5-C6-C7-C8 91°; C6-C7-C8-O9 -64°; C7-C8-O9-C10 165°; C8-O9-C10-C11 -168°,0.000
2,C1-S2-C3-C4 -1°; C5-C6-C7-C8 -93°; C6-C7-C8-O9 65°; C7-C8-O9-C10 -163°; C8-O9-C10-C11 -67°,0.016
3,C1-S2-C3-C4 -2°; C5-C6-C7-C8 -99°; C6-C7-C8-O9 65°; C7-C8-O9-C10 -171°; C8-O9-C10-C11 -158°,0.020
4,C1-S2-C3-C4 -109°; C5-C6-C7-C8 -92°; C6-C7-C8-O9 63°; C7-C8-O9-C10 -166°; C8-O9-C10-C11 165°,0.056
5,C1-S2-C3-C4 -110°; C5-C6-C7-C8 96°; C6-C7-C8-O9 -63°; C7-C8-O9-C10 -176°; C8-O9-C10-C11 166°,0.061

**C#CNC(=O)N[Si](C)(C)C**

conformer,shape,energy above the lowest (eV)
1,C2-N3-C4-O5 -178°; N3-C4-N6-Si7 -179°; C4-N6-Si7-C8 180°,0.000
2,C2-N3-C4-O5 -150°; N3-C4-N6-Si7 36°; C4-N6-Si7-C8 -110°,0.274
3,C2-N3-C4-O5 0°; N3-C4-N6-Si7 -25°; C4-N6-Si7-C8 68°,0.297

**CC[C@H]1C[C@H]1/C=C/c1ccncc1**

conformer,shape,energy above the lowest (eV)
1,C1-C2-C3-C4 -152°; C4-C5-C6-C7 -149°; C6-C7-C8-C9 169°,0.000
2,C1-C2-C3-C4 -154°; C4-C5-C6-C7 -11°; C6-C7-C8-C9 167°,0.035
3,C1-C2-C3-C4 82°; C4-C5-C6-C7 -17°; C6-C7-C8-C9 171°,0.053
4,C1-C2-C3-C4 82°; C4-C5-C6-C7 123°; C6-C7-C8-C9 -2°,0.123

**CC[C@H]1C[C@H]1/C=C\c1ccncc1**

conformer,shape,energy above the lowest (eV)
1,C1-C2-C3-C4 -152°; C4-C5-C6-C7 -165°; C6-C7-C8-C9 -35°,0.000
2,C1-C2-C3-C4 87°; C4-C5-C6-C7 -169°; C6-C7-C8-C9 147°,0.024
3,C1-C2-C3-C4 87°; C4-C5-C6-C7 -164°; C6-C7-C8-C9 -37°,0.025
4,C1-C2-C3-C4 -150°; C4-C5-C6-C7 -135°; C6-C7-C8-C9 -140°,0.026
5,C1-C2-C3-C4 83°; C4-C5-C6-C7 -44°; C6-C7-C8-C9 -35°,0.079

**CC[C@H]1C[C@@H]1/C=C\c1ccncc1**

conformer,shape,energy above the lowest (eV)
1,C1-C2-C3-C4 -156°; C4-C5-C6-C7 152°; C6-C7-C8-C9 40°,0.000
2,C1-C2-C3-C4 85°; C4-C5-C6-C7 164°; C6-C7-C8-C9 -147°,0.004
3,C1-C2-C3-C4 83°; C4-C5-C6-C7 -115°; C6-C7-C8-C9 -36°,0.059
4,C1-C2-C3-C4 82°; C4-C5-C6-C7 48°; C6-C7-C8-C9 -150°,0.082

**CS[C@H]1CCCCC[C@H]1SC[C@H]1NCCN[C@H]2CCC[C@H]12**

conformer,shape,energy above the lowest (eV)
1,C1-S2-C3-C4 66°; C8-C9-S10-C11 -158°; C9-S10-C11-C12 66°; S10-C11-C12-N13 54°,0.000
2,C1-S2-C3-C4 77°; C8-C9-S10-C11 -101°; C9-S10-C11-C12 67°; S10-C11-C12-N13 58°,0.044
3,C1-S2-C3-C4 159°; C8-C9-S10-C11 -72°; C9-S10-C11-C12 -152°; S10-C11-C12-N13 66°,0.052
4,C1-S2-C3-C4 166°; C8-C9-S10-C11 -80°; C9-S10-C11-C12 -99°; S10-C11-C12-N13 53°,0.080
5,C1-S2-C3-C4 67°; C8-C9-S10-C11 -69°; C9-S10-C11-C12 -168°; S10-C11-C12-N13 -69°,0.153